# Reaction enthalpies from bond strengths (computed, gas phase, 298.15 K, bond dissociation enthalpies in kcal/mol, from a machine-learned potential, ±0.6 kcal/mol)

CC(=O)CSCCc1ccccc1 + chlorine (ClCl) -> CC(=O)CSCCc1ccc(Cl)cc1 + hydrogen chloride (Cl)
Broken: C-H in CC(=O)CSCCc1ccccc1 112.8, Cl-Cl in chlorine (ClCl) 57.8
Formed: C-Cl in CC(=O)CSCCc1ccc(Cl)cc1 97.2, H-Cl in hydrogen chloride (Cl) 103.0
ΔH = 170.6 - 200.2 = -29.6 kcal/mol

CC(C)c1cnc(C=O)cn1 + chlorine (ClCl) -> O=Cc1cnc(Cl)cn1 + CC(C)Cl
Broken: C-C in CC(C)c1cnc(C=O)cn1 99.6, Cl-Cl in chlorine (ClCl) 57.8
Formed: C-Cl in O=Cc1cnc(Cl)cn1 92.4, C-Cl in CC(C)Cl 85.3
ΔH = 157.4 - 177.7 = -20.3 kcal/mol